Calculated positions (Å), relaxed positions (Å), forces (eV/Å, ±0.009) and work on the way back, half of force times distance (eV), distorted molecules. Atoms in the order of the SMILES, hydrogens last

N/C=C/[C@H](C=O)C1CC1

20
positions, relaxed positions, forces, work
N -1.902 -1.761 -2.018 -1.852 -1.813 -2.071 0.469 -3.877 -5.927 0.270
C -1.210 -1.204 -1.073 -1.158 -1.030 -1.154 5.773 5.848 2.750 0.547
C 0.258 -0.798 -1.134 0.163 -0.827 -1.150 -4.672 -1.219 0.638 0.234
C 1.016 0.098 -0.017 0.906 -0.070 -0.082 -13.955 -23.457 10.512 2.396
C 1.964 -1.070 0.525 1.890 -1.020 0.567 -6.611 3.072 1.122 0.345
O 3.085 -1.037 0.374 3.089 -0.964 0.438 7.593 -0.389 -1.475 -0.046
C 0.167 0.538 0.981 0.027 0.519 0.992 -5.670 -4.060 1.415 0.443
C -0.645 1.767 0.738 -0.606 1.861 0.765 -1.348 2.438 -1.050 0.074
C 0.434 1.610 1.741 0.523 1.718 1.749 6.997 7.793 1.374 0.738
H -2.852 -1.551 -2.254 -2.784 -1.495 -2.274 -0.079 0.218 0.510 -0.002
H -1.361 -2.157 -2.936 -1.341 -2.025 -2.913 -1.688 1.380 3.269 0.112
H -1.797 -0.538 -0.370 -1.780 -0.610 -0.374 0.574 -1.284 -0.528 0.052
H 0.794 -1.320 -1.940 0.767 -1.246 -1.948 0.246 0.507 0.468 0.014
H 1.451 0.582 -0.442 1.500 0.728 -0.538 15.620 18.059 -14.439 2.394
H 1.503 -1.757 1.203 1.423 -1.812 1.182 -1.006 -1.073 0.402 0.066
H -0.455 -0.156 1.601 -0.553 -0.198 1.560 0.827 -0.457 -1.193 -0.006
H -0.550 2.301 -0.250 -0.394 2.349 -0.175 0.537 -0.611 1.353 0.078
H -1.610 2.065 1.192 -1.597 2.032 1.155 0.415 -1.164 -0.318 0.028
H 1.591 2.140 1.438 1.488 2.114 1.468 -3.376 -1.245 0.828 0.202
H 0.343 1.798 2.791 0.290 1.789 2.800 -0.645 -0.482 0.287 0.021

Sum of the work: 7.959 eV. Energy above the relaxed shape: 7.090 eV

CC(=O)OCOC(=O)/C=C/c1cccs1

25
positions, relaxed positions, forces, work
C 0.891 -4.329 1.080 0.807 -4.344 1.024 -5.813 -1.753 -6.366 0.436
C 1.404 -3.366 0.163 1.409 -3.283 0.156 4.175 4.434 -0.491 0.196
O 2.432 -2.640 0.380 2.386 -2.633 0.406 -3.595 -2.656 -0.980 0.061
O 0.626 -3.215 -0.968 0.684 -3.136 -0.986 2.042 1.576 -0.394 0.125
C 1.156 -2.149 -1.857 1.122 -2.110 -1.853 -4.333 0.674 -0.118 0.087
O 0.580 -0.801 -1.389 0.668 -0.859 -1.394 4.881 -3.248 0.789 0.307
C -0.607 -0.511 -1.738 -0.600 -0.521 -1.764 -1.233 3.332 1.409 -0.039
O -1.266 -1.101 -2.499 -1.270 -1.182 -2.515 -2.365 -2.221 -2.544 0.115
C -1.057 0.772 -1.097 -1.046 0.733 -1.148 -1.209 -1.476 -1.605 0.063
C -0.294 1.414 -0.236 -0.320 1.405 -0.239 -0.614 0.718 0.509 0.004
C -0.675 2.626 0.399 -0.719 2.628 0.420 -1.512 1.381 0.680 0.042
C -0.034 3.337 1.387 -0.005 3.295 1.386 2.816 -4.992 -2.199 0.147
C -0.665 4.410 1.775 -0.658 4.463 1.853 3.793 5.838 6.869 0.436
C -1.798 4.663 1.249 -1.858 4.665 1.231 -6.240 2.901 -1.501 0.204
S -2.199 3.463 0.183 -2.200 3.445 0.083 -0.530 -1.701 -2.117 0.121
H 0.662 -5.281 0.417 0.623 -5.243 0.443 0.417 1.606 1.427 0.041
H -0.108 -3.991 1.356 -0.152 -3.990 1.399 -0.017 -0.051 0.257 0.006
H 1.416 -4.578 1.828 1.473 -4.550 1.854 4.133 -1.397 5.373 0.168
H 2.199 -1.982 -1.836 2.204 -2.053 -1.854 0.826 -0.287 0.287 0.010
H 0.658 -2.345 -2.860 0.697 -2.341 -2.822 0.943 0.135 1.417 0.046
H -2.076 1.050 -1.444 -2.025 1.064 -1.466 0.937 0.155 0.476 0.020
H 0.626 1.003 0.083 0.648 1.013 0.048 0.911 -0.375 0.055 0.007
H 0.887 2.936 1.734 0.952 2.946 1.742 0.704 0.192 0.458 0.026
H -0.236 5.113 2.600 -0.260 5.123 2.608 -0.705 -1.343 -1.587 -0.005
H -2.562 5.504 1.408 -2.559 5.467 1.387 1.588 -1.442 -0.106 0.030

Sum of the work: 2.651 eV. Energy above the relaxed shape: 2.604 eV